**Calculated conformers of C#CCCC(=O)[C@@H](O)NC(C)=O (gas phase, atoms numbered as in the SMILES, hydrogens last, from a machine-learned potential, ±0.004 eV)**

conformer: shape | ΔE (eV)
- 1: C2-C3-C4-C5 -179°; C3-C4-C5-O6 -5°; C4-C5-C7-O8 45°; C5-C7-O8-H19 -179°; C5-C7-N9-C10 -179°; hydrogen bond O8-H···O12 2.09 Å | 0.000
- 2: C2-C3-C4-C5 -71°; C3-C4-C5-O6 -19°; C4-C5-C7-O8 43°; C5-C7-O8-H19 -180°; C5-C7-N9-C10 -179°; hydrogen bond O8-H···O12 2.08 Å | 0.009
- 3: C2-C3-C4-C5 178°; C3-C4-C5-O6 -31°; C4-C5-C7-O8 -180°; C5-C7-O8-H19 1°; C5-C7-N9-C10 -42°; hydrogen bond O8-H···O6 1.95 Å | 0.054
- 4: C2-C3-C4-C5 -61°; C3-C4-C5-O6 93°; C4-C5-C7-O8 42°; C5-C7-O8-H19 -180°; C5-C7-N9-C10 -180°; hydrogen bond O8-H···O12 2.05 Å | 0.080
- 5: C2-C3-C4-C5 65°; C3-C4-C5-O6 61°; C4-C5-C7-O8 -178°; C5-C7-O8-H19 -2°; C5-C7-N9-C10 -43°; hydrogen bond O8-H···O6 1.96 Å | 0.081